## Loss of hydrogen from the alcohol by substituent, calculated (gas phase, 298.15 K, from a machine-learned potential, ±0.5 kcal/mol)

substituent: molecule | product | reaction enthalpy (kcal/mol)
- chloro: O=C(CCl)C(O)O | O=C(O)C(=O)CCl + [H][H] | 6.5
- trifluoromethoxy: O=C(COC(F)(F)F)C(O)O | O=C(O)C(=O)COC(F)(F)F + [H][H] | 6.7
- acetoxy: CC(=O)OCC(=O)C(O)O | CC(=O)OCC(=O)C(=O)O + [H][H] | 5.9
- 4-pyridyl: O=C(Cc1ccncc1)C(O)O | O=C(O)C(=O)Cc1ccncc1 + [H][H] | 5.9
- H: CC(=O)C(O)O | CC(=O)C(=O)O + [H][H] | 5.5
- aminomethyl: NCCC(=O)C(O)O | NCCC(=O)C(=O)O + [H][H] | 6.3
- propynyl: CC#CCC(=O)C(O)O | CC#CCC(=O)C(=O)O + [H][H] | 6.0